Computed interaction energies (isolated molecules, molecules kept rigid in the shapes that they have in contact, zero with the same shapes far apart, ±0.004 eV)

COCCC=N and c1cnc[nH]1, N···H:

| distance (Å) | energy (eV) |
| --- | --- |
| 1.60 | -0.234 |
| 1.80 | -0.419 |
| 2.00 | -0.461 |
| 2.20 | -0.437 |
| 2.40 | -0.388 |
| 2.70 | -0.308 |
| 3.00 | -0.239 |
| 3.50 | -0.158 |
| 4.00 | -0.108 |
| 5.00 | -0.056 |
| 6.00 | -0.033 |
| 8.00 | -0.015 |

ethane (CC) and dimethyl sulfoxide (CS(C)=O), C···S:

| distance (Å) | energy (eV) |
| --- | --- |
| 3.21 | -0.031 |
| 3.41 | -0.078 |
| 3.61 | -0.089 |
| 3.81 | -0.084 |
| 4.01 | -0.073 |
| 4.31 | -0.054 |
| 4.61 | -0.039 |
| 5.11 | -0.022 |
| 5.61 | -0.012 |
| 6.61 | -0.005 |
| 7.61 | -0.002 |
| 9.61 | -0.001 |

FC[SiH3] and OC=O, Si···O:

| distance (Å) | energy (eV) |
| --- | --- |
| 2.91 | -0.094 |
| 3.11 | -0.154 |
| 3.31 | -0.168 |
| 3.51 | -0.159 |
| 3.71 | -0.140 |
| 4.01 | -0.109 |
| 4.31 | -0.082 |
| 4.81 | -0.051 |
| 5.31 | -0.032 |
| 6.31 | -0.014 |
| 7.31 | -0.007 |
| 9.31 | -0.002 |

acetamide (CC(N)=O) and hydroxylamine (NO), O···H:

| distance (Å) | energy (eV) |
| --- | --- |
| 1.38 | -0.140 |
| 1.58 | -0.511 |
| 1.78 | -0.590 |
| 1.98 | -0.549 |
| 2.18 | -0.467 |
| 2.48 | -0.341 |
| 2.78 | -0.240 |
| 3.28 | -0.133 |
| 3.78 | -0.076 |
| 4.78 | -0.029 |
| 5.78 | -0.012 |
| 7.78 | -0.003 |